Calculated reaction energies (isolated molecules, 298.15 K, ±0.03 eV):

reaction: ΔH (eV) | Gibbs energy of reaction (eV)
- NC=COCC(CBr)[N+](=O)[O-] -> C=C(COC=CN)[N+](=O)[O-] + hydrogen bromide, Br: 0.679 | 0.223
- NC=COCC(CCl)[N+](=O)[O-] -> C=C(COC=CN)[N+](=O)[O-] + hydrogen chloride, Cl: 0.601 | 0.133
- CC(O)(COC=CN)[N+](=O)[O-] -> C=C(COC=CN)[N+](=O)[O-] + water, O: 0.845 | 0.338
- C=C(COC1CC=CCC1N)[N+](=O)[O-] -> C=C(COC=CN)[N+](=O)[O-] + 1,3-butadiene, C=CC=C: 1.594 | 0.934
- isopropenylbenzene, C=C(C)c1ccccc1 + COC=CN -> C=C(COC=CN)c1ccccc1 + methane, C: -0.225 | -0.099
- C=C(COC=CN)c1ccccc1Cl + hydrogen chloride, Cl -> C=C(COC=CN)c1ccccc1 + chlorine, ClCl: 1.265 | 1.237
- C=C(COC(Br)C(N)Br)c1ccccc1 -> C=C(COC=CN)c1ccccc1 + bromine, BrBr: 1.342 | 0.805
- C=C(COC=CN)c1ccccc1[N+](=O)[O-] + water, O -> C=C(COC=CN)c1ccccc1 + nitric acid, O[N+](=O)[O-]: 1.183 | 1.114